## Calculated bonds broken and formed (isolated molecules, 298.15 K, bond dissociation enthalpies in kcal/mol, ±0.5 kcal/mol)

NCc1cocc1C=O + O -> NCc1cocc1C(=O)O + [H][H]
Broken: C-H in NCc1cocc1C=O 90.7, O-H in O 118.6
Formed: C-O in NCc1cocc1C(=O)O 110.3, H-H in [H][H] 104.1
ΔH = 209.3 - 214.4 = -5.1 kcal/mol

NCc1cocc1N + BrBr -> NBr + NCc1cocc1Br
Broken: N-C in NCc1cocc1N 109.6, Br-Br in BrBr 46.0
Formed: N-Br in NBr 52.1, C-Br in NCc1cocc1Br 87.5
ΔH = 155.6 - 139.6 = 16.0 kcal/mol